Calculated reaction energies (isolated molecules, 298.15 K, machine-learned potential, ±2 kJ/mol):

| reaction | type | ΔH (kJ/mol) |
| --- | --- | --- |
| CCCSCc1ccc(C#N)cc1 + C (methane) → CCCSC + Cc1ccc(C#N)cc1 | exchange of groups with methane | 17 |
| CCCSCc1ccccc1 + ClCl (chlorine) → CCCSCc1ccc(Cl)cc1 + Cl (hydrogen chloride) | chlorination of the aromatic ring | -123 |
| CCSCBr + C (methane) → CC (ethane) + CSCBr | exchange of groups with methane | 14 |
| CCSCC + C (methane) → CC (ethane) + CCSC | exchange of groups with methane | 13 |
| CCSCC#N + ClCl (chlorine) → CCSC(Cl)C#N + Cl (hydrogen chloride) | chlorination of a saturated carbon | -96 |
| CCSCC(=O)O + C (methane) → CC(=O)O (acetic acid) + CCSC | exchange of groups with methane | 6 |
| CCSCC(C)(C)C + OO (hydrogen peroxide) → CCS(=O)CC(C)(C)C + O (water) | oxidation of the sulfur atom with hydrogen peroxide | -220 |
| CCSCC(N)=O + C (methane) → CC(N)=O (acetamide) + CCSC | exchange of groups with methane | 18 |